## Isomers of C14H14F3N3O3, calculated (isolated molecules, 298.15 K, ±0.3 kcal/mol)

isomer: relative enthalpy (kcal/mol)
- COC(=O)/C(=N/c1c(F)ncnc1C(F)F)[C@H]1O[C@@H]2CCC[C@@H]21: 0.0
- COC(=O)/C(=N\c1c(F)ncnc1C(F)F)[C@H]1O[C@H]2CCC[C@H]21: 2.1